# Tautomers (calculated, gas phase, 298.15 K, ±1.9 kJ/mol)

tautomer A,tautomer B,ΔH (A to B) (kJ/mol),ΔG (A to B) (kJ/mol),B at equilibrium (%)
C=c1cnc(=CO)nc1,Cc1cnc(C=O)nc1,-79,-85,>99
CC1=CNC(=Cc2ccccc2)N=C1,Cc1cnc(Cc2ccccc2)nc1,-83,-85,>99
Cc1cnc(=O)[nH]c1,Cc1cnc(O)nc1,-13,-14,>99
C=C1N=CC(Br)=CN1,Cc1ncc(Br)cn1,-106,-107,>99
C=C1N=CC(C(C)(C)C)=CN1,Cc1ncc(C(C)(C)C)cn1,-102,-104,>99
C=C1N=CC(C(N)=O)C=N1,Cc1ncc(C(N)=O)cn1,-127,-130,>99
C=c1ncc(=C(N)O)cn1,Cc1ncc(C(N)=O)cn1,-164,-166,>99
C=C1N=CC(C(=N)O)=CN1,Cc1ncc(C(N)=O)cn1,-134,-137,>99
Cc1ncc(C(=N)O)cn1,Cc1ncc(C(N)=O)cn1,-47,-49,>99
C=C1N=CC(C2CC2)=CN1,Cc1ncc(C2CC2)cn1,-105,-106,>99
C=C1N=CC(C=O)C=N1,Cc1ncc(C=O)cn1,-138,-140,>99
C=C1N=CC(C=O)=CN1,Cc1ncc(C=O)cn1,-80,-83,>99
C=c1ncc(=CO)cn1,Cc1ncc(C=O)cn1,-121,-124,>99
C=C1N=CC(CO)=CN1,Cc1ncc(CO)cn1,-98,-100,>99
C=C1N=CC(Cc2ccccc2)=CN1,Cc1ncc(Cc2ccccc2)cn1,-101,-102,>99
C=C1N=CC(F)=CN1,Cc1ncc(F)cn1,-116,-116,>99
C=C1N=CC(N(C)C)=CN1,Cc1ncc(N(C)C)cn1,-110,-114,>99